# Computed conformers (isolated molecules, atoms numbered as in the SMILES, hydrogens last, ±0.1 kcal/mol)

## COC(=O)c1ccc(S)c2c1C[C@]2(C)/C=N/[C@@H]1CCCCN1

conformer	shape	relative energy (kcal/mol)
1	C1-O2-C3-O4 0°; O2-C3-C5-C6 0°; C7-C8-S9-H28 170°; C12-C13-C15-N16 169°; C15-N16-C17-C18 -113°; N16 on C17 axial	0.00
2	C1-O2-C3-O4 0°; O2-C3-C5-C6 -180°; C7-C8-S9-H28 171°; C12-C13-C15-N16 160°; C15-N16-C17-C18 -113°; N16 on C17 equatorial	1.01
3	C1-O2-C3-O4 0°; O2-C3-C5-C6 2°; C7-C8-S9-H28 169°; C12-C13-C15-N16 176°; C15-N16-C17-C18 -114°; N16 on C17 equatorial	1.38
4	C1-O2-C3-O4 0°; O2-C3-C5-C6 180°; C7-C8-S9-H28 0°; C12-C13-C15-N16 13°; C15-N16-C17-C18 -118°; N16 on C17 axial	1.75
5	C1-O2-C3-O4 0°; O2-C3-C5-C6 -1°; C7-C8-S9-H28 -1°; C12-C13-C15-N16 19°; C15-N16-C17-C18 -112°; N16 on C17 axial	2.36

## COC(=O)c1ccc(S)c2c1C[C@]2(C)/C=N\[C@@H]1CCCCN1

conformer	shape	relative energy (kcal/mol)
1	C1-O2-C3-O4 0°; O2-C3-C5-C6 0°; C7-C8-S9-H28 175°; C12-C13-C15-N16 149°; C15-N16-C17-C18 -160°; N16 on C17 equatorial	0.00
2	C1-O2-C3-O4 0°; O2-C3-C5-C6 -180°; C7-C8-S9-H28 164°; C12-C13-C15-N16 -54°; C15-N16-C17-C18 -130°; N16 on C17 equatorial	0.32
3	C1-O2-C3-O4 0°; O2-C3-C5-C6 1°; C7-C8-S9-H28 141°; C12-C13-C15-N16 176°; C15-N16-C17-C18 -116°; N16 on C17 equatorial	0.94
4	C1-O2-C3-O4 0°; O2-C3-C5-C6 -2°; C7-C8-S9-H28 172°; C12-C13-C15-N16 -83°; C15-N16-C17-C18 -164°; N16 on C17 equatorial	1.15
5	C1-O2-C3-O4 0°; O2-C3-C5-C6 -3°; C7-C8-S9-H28 -1°; C12-C13-C15-N16 -82°; C15-N16-C17-C18 -162°; N16 on C17 equatorial	1.66

## COC(=O)c1ccc2[nH]ccc2c1

conformer	shape	relative energy (kcal/mol)
1	C1-O2-C3-O4 0°; O2-C3-C5-C6 180°	0.00
2	C1-O2-C3-O4 0°; O2-C3-C5-C6 0°	0.14